Electron affinities of radicals (computed, isolated molecules, 298.15 K, from a machine-learned potential, ±2 kJ/mol):

radical: anion; electron affinity (kJ/mol)
CC(=O)NCN(C)C(=O)[CH]O: CC(=O)NCN(C)C(=O)[CH-]O; 144
NC(=O)[CH]CCC(F)(F)F: NC(=O)[CH-]CCC(F)(F)F; 177
C=NOC(=O)[CH]SC: C=NOC(=O)[CH-]SC; 186
[CH2]C(=O)NCN(C)C(=O)CO: [CH2-]C(=O)NCN(C)C(=O)CO; 192
N#C[CH]C(O)(O)CCCO: N#C[CH-]C(O)(O)CCCO; 196
[NH]C(=O)CCCC(F)(F)F: [NH-]C(=O)CCCC(F)(F)F; 304
N#CCC([O])(O)CCCO: N#CCC([O-])(O)CCCO; 327
CC(=O)[N]CN(C)C(=O)CO: CC(=O)[N-]CN(C)C(=O)CO; 329
N#CCC(O)(O)CCC[O]: N#CCC(O)(O)CCC[O-]; 333